Computed positions (Å), a relaxed molecule. Atoms in no particular order

{"atoms": ["H", "O", "H", "H", "C", "H", "O", "Br", "H", "H", "Si", "H", "C", "C"],
 "positions": [[0.831, -2.194, -2.864], [-0.1, -2.414, -0.795], [0.572, 0.722, -1.169], [0.931, 1.343, 2.45], [0.527, -0.111, -0.471], [1.494, -0.16, 0.042], [0.923, -1.32, -2.463], [-2.28, 0.36, -0.367], [-1.46, 1.65, 2.627], [-0.718, -0.851, 1.11], [-0.325, 1.547, 1.697], [-0.211, 2.764, 0.875], [-0.572, 0.073, 0.556], [0.389, -1.407, -1.231]]}

Bonds of each atom but hydrogen, with their lengths:
O2: C14 1.201
C5: H3 1.088, H6 1.096, C13 1.515, C14 1.509
O7: H1 0.966, C14 1.346
Br8: C13 1.963
Si11: H4 1.479, H9 1.471, H12 1.473, C13 1.880
C13: C5 1.515, Br8 1.963, H10 1.087, Si11 1.880
C14: O2 1.201, C5 1.509, O7 1.346

Double bond: O2=C14

C13 [C@@H]: H10, Si11, Br8 clockwise seen from C5

SMILES: O=C(O)C[C@@H]([SiH3])Br

Atoms in the order of the SMILES: O2, C14, O7, C5, C13, Si11, Br8